Computed vibrations of NC[C@@H]1C[C@H]2SCCC[C@@H]2C[C@@]2(N)CCCC[C@H]12, C15H28N2S (gas phase, harmonic)

Frequencies (harmonic, cm-1): 66, 67, 87, 116, 132, 170, 196, 208, 229, 237, 260, 272, 292, 300, 313, 322, 332, 344, 361, 379, 401, 423, 437, 480, 491, 492, 563, 569, 632, 646, 695, 718, 785, 789, 815, 833, 841, 860, 870, 887, 887, 899, 907, 921, 928, 956, 974, 996, 1012, 1024, 1039, 1050, 1071, 1080, 1099, 1105, 1110, 1115, 1118, 1121, 1148, 1155, 1178, 1185, 1194, 1223, 1229, 1242, 1250, 1268, 1279, 1290, 1302, 1313, 1319, 1324, 1327, 1344, 1355, 1366, 1369, 1373, 1382, 1385, 1388, 1392, 1394, 1398, 1402, 1405, 1409, 1419, 1470, 1476, 1484, 1485, 1488, 1494, 1496, 1502, 1505, 1507, 1655, 1669, 2971, 2985, 2998, 3007, 3012, 3013, 3016, 3027, 3028, 3029, 3033, 3038, 3038, 3049, 3057, 3065, 3071, 3073, 3074, 3078, 3085, 3091, 3105, 3114, 3489, 3490, 3575, 3591
Zero-point energy: 1111.1 kJ/mol
Entropy at 298.15 K (vibrations below 60 cm^-1 counted as 60): 542.0 J/(mol K)
Rotational constants (GHz): 0.639, 0.283, 0.222